## Bond dissociation enthalpy by substituent (calculated, gas phase, 298.15 K, ±0.6 kcal/mol)

substituent	molecule	product	bond dissociation enthalpy (kcal/mol)
nitro	O=[N+]([O-])CNS(=O)(=O)c1cccc(Br)c1	[CH2][N+](=O)[O-] + [NH]S(=O)(=O)c1cccc(Br)c1	90.6
vinyl	C=CCNS(=O)(=O)c1cccc(Br)c1	[CH2]C=C + [NH]S(=O)(=O)c1cccc(Br)c1	75.3
methoxy	COCNS(=O)(=O)c1cccc(Br)c1	[CH2]OC + [NH]S(=O)(=O)c1cccc(Br)c1	90.6
fluoro	O=S(=O)(NCF)c1cccc(Br)c1	[NH]S(=O)(=O)c1cccc(Br)c1 + [CH2]F	95.4
cyclopropyl	O=S(=O)(NCC1CC1)c1cccc(Br)c1	[NH]S(=O)(=O)c1cccc(Br)c1 + [CH2]C1CC1	88.3
mercapto	O=S(=O)(NCS)c1cccc(Br)c1	[NH]S(=O)(=O)c1cccc(Br)c1 + [CH2]S	82.7
acetamido	CC(=O)NCNS(=O)(=O)c1cccc(Br)c1	[CH2]NC(C)=O + [NH]S(=O)(=O)c1cccc(Br)c1	88.8
bromo	O=S(=O)(NCBr)c1cccc(Br)c1	[NH]S(=O)(=O)c1cccc(Br)c1 + [CH2]Br	90.1
formyl	O=CCNS(=O)(=O)c1cccc(Br)c1	[CH2]C=O + [NH]S(=O)(=O)c1cccc(Br)c1	82.4
tert-butyl	CC(C)(C)CNS(=O)(=O)c1cccc(Br)c1	[CH2]C(C)(C)C + [NH]S(=O)(=O)c1cccc(Br)c1	91.6
methoxycarbonyl	COC(=O)CNS(=O)(=O)c1cccc(Br)c1	[CH2]C(=O)OC + [NH]S(=O)(=O)c1cccc(Br)c1	87.1
aminomethyl	NCCNS(=O)(=O)c1cccc(Br)c1	[CH2]CN + [NH]S(=O)(=O)c1cccc(Br)c1	93.1
methylsulfonyl	CS(=O)(=O)CNS(=O)(=O)c1cccc(Br)c1	[CH2]S(C)(=O)=O + [NH]S(=O)(=O)c1cccc(Br)c1	91.4
methyl	CCNS(=O)(=O)c1cccc(Br)c1	[CH2]C + [NH]S(=O)(=O)c1cccc(Br)c1	90.0
amino	NCNS(=O)(=O)c1cccc(Br)c1	[CH2]N + [NH]S(=O)(=O)c1cccc(Br)c1	85.0
trifluoromethyl	O=S(=O)(NCC(F)(F)F)c1cccc(Br)c1	[NH]S(=O)(=O)c1cccc(Br)c1 + [CH2]C(F)(F)F	89.6
cyano	N#CCNS(=O)(=O)c1cccc(Br)c1	[CH2]C#N + [NH]S(=O)(=O)c1cccc(Br)c1	78.7
dimethylamino	CN(C)CNS(=O)(=O)c1cccc(Br)c1	[CH2]N(C)C + [NH]S(=O)(=O)c1cccc(Br)c1	84.4
methylthio	CSCNS(=O)(=O)c1cccc(Br)c1	[CH2]SC + [NH]S(=O)(=O)c1cccc(Br)c1	82.7
ethynyl	C#CCNS(=O)(=O)c1cccc(Br)c1	C#C[CH2] + [NH]S(=O)(=O)c1cccc(Br)c1	76.7
carbamoyl	NC(=O)CNS(=O)(=O)c1cccc(Br)c1	[CH2]C(N)=O + [NH]S(=O)(=O)c1cccc(Br)c1	87.1
H	CNS(=O)(=O)c1cccc(Br)c1	[CH3] + [NH]S(=O)(=O)c1cccc(Br)c1	88.9
chloro	O=S(=O)(NCCl)c1cccc(Br)c1	[NH]S(=O)(=O)c1cccc(Br)c1 + [CH2]Cl	88.9
carboxy	O=C(O)CNS(=O)(=O)c1cccc(Br)c1	[CH2]C(=O)O + [NH]S(=O)(=O)c1cccc(Br)c1	85.8
isopropyl	CC(C)CNS(=O)(=O)c1cccc(Br)c1	[CH2]C(C)C + [NH]S(=O)(=O)c1cccc(Br)c1	91.0
acetoxy	CC(=O)OCNS(=O)(=O)c1cccc(Br)c1	[CH2]OC(C)=O + [NH]S(=O)(=O)c1cccc(Br)c1	95.0
acetyl	CC(=O)CNS(=O)(=O)c1cccc(Br)c1	[CH2]C(C)=O + [NH]S(=O)(=O)c1cccc(Br)c1	85.1
ethyl	CCCNS(=O)(=O)c1cccc(Br)c1	[CH2]CC + [NH]S(=O)(=O)c1cccc(Br)c1	90.4
hydroxy	O=S(=O)(NCO)c1cccc(Br)c1	[NH]S(=O)(=O)c1cccc(Br)c1 + [CH2]O	92.3
phenyl	O=S(=O)(NCc1ccccc1)c1cccc(Br)c1	[NH]S(=O)(=O)c1cccc(Br)c1 + [CH2]c1ccccc1	79.6
hydroxymethyl	O=S(=O)(NCCO)c1cccc(Br)c1	[NH]S(=O)(=O)c1cccc(Br)c1 + [CH2]CO	91.8